# Computed conformers (isolated molecules, atoms numbered as in the SMILES, hydrogens last, ±0.4 kJ/mol)

## CC(=O)[C@@H](C(=O)Nc1ncc2c(c1C)CCS2)C(F)F

conformer: shape, energy above the lowest (kJ/mol)
1: C1-C2-C4-C5 118°; C2-C4-C5-O6 -125°; C4-C5-N7-C8 -175°; C5-N7-C8-N9 125°; C2-C4-C18-F19 65°; hydrogen bond N7-H···O3 2.09 Å, 0.00
2: C1-C2-C4-C5 -80°; C2-C4-C5-O6 78°; C4-C5-N7-C8 -176°; C5-N7-C8-N9 125°; C2-C4-C18-F19 170°, 5.36
3: C1-C2-C4-C5 -107°; C2-C4-C5-O6 151°; C4-C5-N7-C8 -169°; C5-N7-C8-N9 125°; C2-C4-C18-F19 -60°; hydrogen bond N7-H···O3 2.10 Å, 5.77
4: C1-C2-C4-C5 146°; C2-C4-C5-O6 -154°; C4-C5-N7-C8 -176°; C5-N7-C8-N9 123°; C2-C4-C18-F19 -59°; hydrogen bond N7-H···O3 1.91 Å, 5.95
5: C1-C2-C4-C5 156°; C2-C4-C5-O6 112°; C4-C5-N7-C8 4°; C5-N7-C8-N9 -4°; C2-C4-C18-F19 51°, 6.74

## CC(=O)[C@@H](C(=O)O)[C@@H](c1n[nH]c(Cl)c1C=O)[C@@H](N)S

1: C1-C2-C4-C5 -177°; C2-C4-C5-O6 80°; C4-C5-O7-H24 176°; C2-C4-C8-C9 163°; C4-C8-C9-N10 100°, 0.00
2: C1-C2-C4-C5 41°; C2-C4-C5-O6 -112°; C4-C5-O7-H24 5°; C2-C4-C8-C9 155°; C4-C8-C9-N10 86°; hydrogen bond O7-H···N18 1.74 Å; hydrogen bond N18-H···O3 2.22 Å, 1.95
3: C1-C2-C4-C5 95°; C2-C4-C5-O6 95°; C4-C5-O7-H24 177°; C2-C4-C8-C9 43°; C4-C8-C9-N10 47°, 4.11
4: C1-C2-C4-C5 70°; C2-C4-C5-O6 18°; C4-C5-O7-H24 -13°; C2-C4-C8-C9 66°; C4-C8-C9-N10 66°; hydrogen bond O7-H···N18 1.76 Å, 5.16
5: C1-C2-C4-C5 60°; C2-C4-C5-O6 22°; C4-C5-O7-H24 -17°; C2-C4-C8-C9 154°; C4-C8-C9-N10 23°; hydrogen bond O7-H···N10 1.82 Å, 11.54

## CC(=O)[C@@H](C(=O)O)[C@@H](c1n[nH]c(Cl)c1C=O)[C@H](N)S

1: C1-C2-C4-C5 -33°; C2-C4-C5-O6 97°; C4-C5-O7-H24 178°; C2-C4-C8-C9 60°; C4-C8-C9-N10 76°; hydrogen bond N18-H···N10 2.22 Å, 0.00
2: C1-C2-C4-C5 99°; C2-C4-C5-O6 107°; C4-C5-O7-H24 177°; C2-C4-C8-C9 53°; C4-C8-C9-N10 55°; hydrogen bond N18-H···N10 2.30 Å, 2.71
3: C1-C2-C4-C5 70°; C2-C4-C5-O6 20°; C4-C5-O7-H24 -9°; C2-C4-C8-C9 54°; C4-C8-C9-N10 -128°; hydrogen bond O7-H···N18 1.77 Å; hydrogen bond N18-H···O16 2.00 Å, 5.03
4: C1-C2-C4-C5 93°; C2-C4-C5-O6 112°; C4-C5-O7-H24 179°; C2-C4-C8-C9 51°; C4-C8-C9-N10 50°, 5.23
5: C1-C2-C4-C5 -180°; C2-C4-C5-O6 87°; C4-C5-O7-H24 175°; C2-C4-C8-C9 158°; C4-C8-C9-N10 43°, 7.29

## CC(=O)[C@@H](C(=O)O)[C@H](c1n[nH]c(Cl)c1C=O)[C@@H](N)S

1: C1-C2-C4-C5 102°; C2-C4-C5-O6 119°; C4-C5-O7-H24 178°; C2-C4-C8-C9 176°; C4-C8-C9-N10 -47°, 0.00
2: C1-C2-C4-C5 79°; C2-C4-C5-O6 -152°; C4-C5-O7-H24 174°; C2-C4-C8-C9 175°; C4-C8-C9-N10 -82°; hydrogen bond N18-H···N10 2.30 Å, 6.15
3: C1-C2-C4-C5 113°; C2-C4-C5-O6 -137°; C4-C5-O7-H24 -8°; C2-C4-C8-C9 -173°; C4-C8-C9-N10 120°; hydrogen bond O7-H···O3 1.91 Å; hydrogen bond N18-H···O16 1.99 Å, 11.47
4: C1-C2-C4-C5 84°; C2-C4-C5-O6 -103°; C4-C5-O7-H24 -179°; C2-C4-C8-C9 -177°; C4-C8-C9-N10 123°; hydrogen bond N18-H···O16 2.03 Å, 11.91
5: C1-C2-C4-C5 157°; C2-C4-C5-O6 108°; C4-C5-O7-H24 177°; C2-C4-C8-C9 90°; C4-C8-C9-N10 -111°; hydrogen bond N18-H···N10 2.19 Å, 12.26

## CC(=O)[C@@H](C(=O)O)[C@H](c1n[nH]c(Cl)c1C=O)[C@H](N)S

1: C1-C2-C4-C5 97°; C2-C4-C5-O6 96°; C4-C5-O7-H24 177°; C2-C4-C8-C9 -167°; C4-C8-C9-N10 -63°, 0.00
2: C1-C2-C4-C5 81°; C2-C4-C5-O6 -78°; C4-C5-O7-H24 -178°; C2-C4-C8-C9 179°; C4-C8-C9-N10 -34°, 4.95
3: C1-C2-C4-C5 110°; C2-C4-C5-O6 -132°; C4-C5-O7-H24 -14°; C2-C4-C8-C9 -167°; C4-C8-C9-N10 -73°; hydrogen bond O7-H···O3 1.89 Å, 5.66
4: C1-C2-C4-C5 97°; C2-C4-C5-O6 -5°; C4-C5-O7-H24 180°; C2-C4-C8-C9 74°; C4-C8-C9-N10 -48°; hydrogen bond N18-H···O3 2.28 Å, 6.89
5: C1-C2-C4-C5 -81°; C2-C4-C5-O6 119°; C4-C5-O7-H24 5°; C2-C4-C8-C9 -171°; C4-C8-C9-N10 -56°; hydrogen bond O7-H···O3 2.21 Å, 16.62

## CC(=O)[C@@H](C(=O)O)c1nnno1

1: C1-C2-C4-C5 72°; C2-C4-C5-O6 -7°; C4-C5-O7-H17 -179°; C2-C4-C8-N9 99°, 0.00
2: C1-C2-C4-C5 -155°; C2-C4-C5-O6 155°; C4-C5-O7-H17 11°; C2-C4-C8-N9 -49°; hydrogen bond O7-H···O3 1.72 Å, 0.40
3: C1-C2-C4-C5 168°; C2-C4-C5-O6 103°; C4-C5-O7-H17 176°; C2-C4-C8-N9 -10°, 0.78
4: C1-C2-C4-C5 -36°; C2-C4-C5-O6 110°; C4-C5-O7-H17 179°; C2-C4-C8-N9 133°, 2.91
5: C1-C2-C4-C5 99°; C2-C4-C5-O6 133°; C4-C5-O7-H17 -179°; C2-C4-C8-N9 110°, 3.76

17
CC(=O)[C@@H](C(=O)O)c1nnno1 conformer 1, 0.00 kJ/mol
C 0.97 -0.91 -2.15
C 0.53 0.19 -1.23
O 0.72 1.36 -1.44
C -0.26 -0.24 0.02
C 0.65 -0.93 1.03
O 1.80 -1.22 0.84
O -0.01 -1.19 2.16
C -0.97 0.92 0.62
N -2.22 1.22 0.46
N -2.36 2.39 1.18
N -1.30 2.75 1.73
O -0.31 1.78 1.38
H 1.58 -1.62 -1.60
H 0.09 -1.44 -2.53
H 1.52 -0.49 -2.98
H -1.03 -0.96 -0.26
H 0.61 -1.61 2.77

17
CC(=O)[C@@H](C(=O)O)c1nnno1 conformer 2, 0.40 kJ/mol
C -1.77 -1.09 0.37
C -1.20 -0.13 -0.62
O -1.90 0.44 -1.44
C 0.32 0.09 -0.64
C 0.83 1.44 -1.20
O 1.89 1.87 -0.85
O 0.06 2.03 -2.11
C 0.97 -0.13 0.68
N 0.60 0.35 1.82
N 1.54 -0.12 2.70
N 2.40 -0.83 2.14
O 2.06 -0.87 0.75
H -1.14 -1.98 0.45
H -1.79 -0.61 1.35
H -2.78 -1.36 0.07
H 0.70 -0.66 -1.33
H -0.80 1.56 -2.14

17
CC(=O)[C@@H](C(=O)O)c1nnno1 conformer 3, 0.78 kJ/mol
C 1.76 -0.67 -1.32
C 0.28 -0.43 -1.22
O -0.53 -0.88 -1.98
C -0.18 0.51 -0.07
C -1.63 0.88 -0.29
O -2.55 0.41 0.32
O -1.74 1.81 -1.25
C -0.01 -0.15 1.25
N 0.29 -1.39 1.48
N 0.31 -1.47 2.85
N 0.05 -0.38 3.40
O -0.17 0.56 2.35
H 1.95 -1.37 -2.13
H 2.14 -1.08 -0.38
H 2.27 0.27 -1.51
H 0.43 1.42 -0.10
H -2.68 1.96 -1.39

17
CC(=O)[C@@H](C(=O)O)c1nnno1 conformer 4, 2.91 kJ/mol
C -1.62 -1.04 0.68
C -0.94 0.24 1.03
O -1.42 1.10 1.72
C 0.48 0.48 0.43
C 1.28 -0.80 0.37
O 1.59 -1.39 -0.63
O 1.59 -1.22 1.61
C 0.38 1.10 -0.91
N 1.05 2.12 -1.33
N 0.60 2.30 -2.63
N -0.27 1.46 -2.94
O -0.46 0.61 -1.81
H -2.66 -0.99 0.98
H -1.54 -1.25 -0.39
H -1.13 -1.86 1.21
H 0.98 1.18 1.09
H 2.09 -2.04 1.52